**Bond dissociation enthalpies, calculated (isolated molecules, 298.15 K, ±2 kJ/mol)**

**CC(=O)Nc1cc(Cl)n[nH]1**

bond	radicals formed	bond dissociation enthalpy (kJ/mol)
C-C	methyl radical, [CH3] + O=[C]Nc1cc(Cl)n[nH]1	383
C-N	acetyl radical, C[C]=O + [NH]c1cc(Cl)n[nH]1	338
C-N	CC([NH])=O + Clc1c[c][nH]n1	495
C-Cl	CC(=O)Nc1c[c]n[nH]1 + chlorine atom, [Cl]	417
C-H	[CH2]C(=O)Nc1cc(Cl)n[nH]1 + hydrogen atom, [H]	410
N-H	CC(=O)[N]c1cc(Cl)n[nH]1 + hydrogen atom, [H]	385
C-H	CC(=O)Nc1[c]c(Cl)n[nH]1 + hydrogen atom, [H]	511
N-H	CC(=O)NC1=CC(Cl)=N[N]1 + hydrogen atom, [H]	402

**CC(=O)Nc1cc(F)[nH]n1**

bond	radicals formed	bond dissociation enthalpy (kJ/mol)
C-C	methyl radical, [CH3] + O=[C]Nc1cc(F)[nH]n1	373
C-N	acetyl radical, C[C]=O + [NH]c1cc(F)[nH]n1	354
C-N	CC([NH])=O + Fc1c[c]n[nH]1	487
C-F	CC(=O)Nc1c[c][nH]n1 + fluorine atom, [F]	537
C-H	[CH2]C(=O)Nc1cc(F)[nH]n1 + hydrogen atom, [H]	410
N-H	CC(=O)[N]c1cc(F)[nH]n1 + hydrogen atom, [H]	415
C-H	CC(=O)Nc1[c]c(F)[nH]n1 + hydrogen atom, [H]	515
N-H	CC(=O)NC1=N[N]C(F)=C1 + hydrogen atom, [H]	391

**CC(=O)Nc1cc(N)[nH]n1**

bond	radicals formed	bond dissociation enthalpy (kJ/mol)
C-C	methyl radical, [CH3] + Nc1cc(N[C]=O)n[nH]1	371
C-N	acetyl radical, C[C]=O + [NH]c1cc(N)[nH]n1	351
C-N	CC([NH])=O + Nc1c[c]n[nH]1	487
C-N	CC(=O)Nc1c[c][nH]n1 + amino radical, [NH2]	457
C-H	[CH2]C(=O)Nc1cc(N)[nH]n1 + hydrogen atom, [H]	410
N-H	CC(=O)[N]c1cc(N)[nH]n1 + hydrogen atom, [H]	409
C-H	CC(=O)Nc1[c]c(N)[nH]n1 + hydrogen atom, [H]	510
N-H	CC(=O)Nc1cc([NH])[nH]n1 + hydrogen atom, [H]	351
N-H	CC(=O)NC1=N[N]C(N)=C1 + hydrogen atom, [H]	359

**CC(=O)Nc1cc(OC(C)=O)[nH]n1**

bond	radicals formed	bond dissociation enthalpy (kJ/mol)
C-C	methyl radical, [CH3] + CC(=O)Oc1cc(N[C]=O)n[nH]1	372
C-N	acetyl radical, C[C]=O + CC(=O)Oc1cc([NH])n[nH]1	355
C-N	CC([NH])=O + CC(=O)Oc1c[c]n[nH]1	489
C-O	CC(=O)Nc1c[c][nH]n1 + CC([O])=O	443
C-O	CC(=O)Nc1cc([O])[nH]n1 + acetyl radical, C[C]=O	274
C-C	CC(=O)Nc1cc(O[C]=O)[nH]n1 + methyl radical, [CH3]	404
C-H	[CH2]C(=O)Nc1cc(OC(C)=O)[nH]n1 + hydrogen atom, [H]	410
N-H	CC(=O)[N]c1cc(OC(C)=O)[nH]n1 + hydrogen atom, [H]	415
C-H	CC(=O)Nc1[c]c(OC(C)=O)[nH]n1 + hydrogen atom, [H]	514
C-H	[CH2]C(=O)Oc1cc(NC(C)=O)n[nH]1 + hydrogen atom, [H]	410
N-H	CC(=O)NC1=N[N]C(OC(C)=O)=C1 + hydrogen atom, [H]	397

**CC(=O)Nc1cc(OC(C)=O)n[nH]1**

bond	radicals formed	bond dissociation enthalpy (kJ/mol)
C-C	methyl radical, [CH3] + CC(=O)Oc1cc(N[C]=O)[nH]n1	382
C-N	acetyl radical, C[C]=O + CC(=O)Oc1cc([NH])[nH]n1	335
C-N	CC([NH])=O + CC(=O)Oc1c[c][nH]n1	497
C-O	CC(=O)Nc1c[c]n[nH]1 + CC([O])=O	437
C-O	CC(=O)Nc1cc([O])n[nH]1 + acetyl radical, C[C]=O	310
C-C	CC(=O)Nc1cc(O[C]=O)n[nH]1 + methyl radical, [CH3]	394
C-H	[CH2]C(=O)Nc1cc(OC(C)=O)n[nH]1 + hydrogen atom, [H]	409
N-H	CC(=O)[N]c1cc(OC(C)=O)n[nH]1 + hydrogen atom, [H]	382
C-H	CC(=O)Nc1[c]c(OC(C)=O)n[nH]1 + hydrogen atom, [H]	507
C-H	[CH2]C(=O)Oc1cc(NC(C)=O)[nH]n1 + hydrogen atom, [H]	411
N-H	CC(=O)NC1=CC(OC(C)=O)=N[N]1 + hydrogen atom, [H]	398

**CC(=O)Nc1cc([N+](=O)[O-])[nH]n1**

bond	radicals formed	bond dissociation enthalpy (kJ/mol)
C-C	methyl radical, [CH3] + O=[C]Nc1cc([N+](=O)[O-])[nH]n1	376
C-N	acetyl radical, C[C]=O + [NH]c1cc([N+](=O)[O-])[nH]n1	359
C-N	CC([NH])=O + O=[N+]([O-])c1c[c]n[nH]1	491
C-H	[CH2]C(=O)Nc1cc([N+](=O)[O-])[nH]n1 + hydrogen atom, [H]	410
N-H	CC(=O)[N]c1cc([N+](=O)[O-])[nH]n1 + hydrogen atom, [H]	423
C-H	CC(=O)Nc1[c]c([N+](=O)[O-])[nH]n1 + hydrogen atom, [H]	516
N-H	CC(=O)NC1=N[N]C([N+](=O)[O-])=C1 + hydrogen atom, [H]	420
C-N	CC(=O)Nc1c[c][nH]n1 + O=[N+][O-]	318

**CC(=O)Nc1cc([N+](=O)[O-])n[nH]1**

bond	radicals formed	bond dissociation enthalpy (kJ/mol)
C-C	methyl radical, [CH3] + O=[C]Nc1cc([N+](=O)[O-])n[nH]1	386
C-N	acetyl radical, C[C]=O + [NH]c1cc([N+](=O)[O-])n[nH]1	345
C-N	CC([NH])=O + O=[N+]([O-])c1c[c][nH]n1	500
C-H	[CH2]C(=O)Nc1cc([N+](=O)[O-])n[nH]1 + hydrogen atom, [H]	410
N-H	CC(=O)[N]c1cc([N+](=O)[O-])n[nH]1 + hydrogen atom, [H]	395
C-H	CC(=O)Nc1[c]c([N+](=O)[O-])n[nH]1 + hydrogen atom, [H]	515
N-H	CC(=O)NC1=CC([N+](=O)[O-])=N[N]1 + hydrogen atom, [H]	421
C-N	CC(=O)Nc1c[c]n[nH]1 + O=[N+][O-]	312

**CC(=O)Oc1cc(C#N)[nH]n1**

bond	radicals formed	bond dissociation enthalpy (kJ/mol)
C-C	methyl radical, [CH3] + N#Cc1cc(O[C]=O)n[nH]1	399
C-O	acetyl radical, C[C]=O + N#Cc1cc([O])n[nH]1	322
C-O	CC([O])=O + N#Cc1c[c]n[nH]1	437
C-C	CC(=O)Oc1c[c][nH]n1 + [C]#N	575
C-H	[CH2]C(=O)Oc1cc(C#N)[nH]n1 + hydrogen atom, [H]	412
C-H	CC(=O)Oc1[c]c(C#N)[nH]n1 + hydrogen atom, [H]	511
N-H	CC(=O)OC1=N[N]C(C#N)=C1 + hydrogen atom, [H]	429